## Reaction thermochemistry (computed, gas phase, 298.15 K, machine-learned potential, ±0.6 kcal/mol)

| reaction | type | reaction enthalpy (kcal/mol) | ΔG (kcal/mol) |
| --- | --- | --- | --- |
| C=CCSC=CC=O + Cl (hydrogen chloride) ⇌ C=CCSC(Cl)CC=O | addition of hydrogen chloride to the C=C bond | -7.6 | 3.8 |
| C=CCSC=CC=O + Cl (hydrogen chloride) ⇌ C=CCSCC(Cl)C=O | addition of hydrogen chloride to the C=C bond | -6.9 | 4.1 |
| C=CCSC=CC=O + C#N (hydrogen cyanide) ⇌ C=CCSC=CC(O)C#N | addition of hydrogen cyanide to the carbonyl group | -8.6 | 2.7 |
| C=CCSC=CC=O + OO (hydrogen peroxide) ⇌ C=CCSC=CC(=O)O + O (water) | oxidation of the C(=O)-H group with hydrogen peroxide | -86.9 | -85.3 |
| C=CCSC=CC=O + O (water) ⇌ CC(O)CSC=CC=O | addition of water to the C=C bond | -13.0 | -1.5 |
| C=CCSC=CC=O + ClCl (chlorine) ⇌ C=CC(Cl)SC=CC=O + Cl (hydrogen chloride) | chlorination of a saturated carbon | -26.4 | -24.7 |
| C=CCSC=CC=O + O (water) ⇌ C=CCSCC(O)C=O | addition of water to the C=C bond | -6.3 | 5.7 |
| C=CCSC=CC=O + CN (methylamine) ⇌ C=CCSC=CC=NC + O (water) | imine formation with methylamine | -4.7 | -3.3 |
| C=CCSC=CCC#N + O (water) ⇌ C=CCSC(O)CCC#N | addition of water to the C=C bond | -12.3 | -0.6 |
| C=CCSC=CCC#N + Cl (hydrogen chloride) ⇌ CC(Cl)CSC=CCC#N | addition of hydrogen chloride to the C=C bond | -16.8 | -5.5 |
| C=CCSC=CCC#N + BrBr (bromine) ⇌ N#CCC=CSCC(Br)CBr | addition of bromine to the C=C bond | -28.0 | -15.6 |
| C=CCSC=CCC#N + C=CC=C (1,3-butadiene) ⇌ N#CCC=CSCC1CC=CCC1 | Diels-Alder reaction with 1,3-butadiene | -39.4 | -23.8 |
| C=CCSC=CCC#N + OO (hydrogen peroxide) ⇌ C=CCS(=O)C=CCC#N + O (water) | oxidation of the sulfur atom with hydrogen peroxide | -50.3 | -48.6 |
| C=CCSC=CCC#N + O (water) ⇌ CC(O)CSC=CCC#N | addition of water to the C=C bond | -13.4 | -1.8 |
| C=CCSC=CCC#N + ClCl (chlorine) ⇌ C=CCSC=CC(Cl)C#N + Cl (hydrogen chloride) | chlorination of a saturated carbon | -23.8 | -23.1 |
| C=CCSC=CCC#N + [H][H] (hydrogen) ⇌ CCCSC=CCC#N | hydrogenation of the C=C bond | -30.1 | -21.3 |
| C=CCSC=CCCO + Cl (hydrogen chloride) ⇌ C=CCSCC(Cl)CCO | addition of hydrogen chloride to the C=C bond | -14.5 | -3.5 |
| C=CCSC=CCCO + Br (hydrogen bromide) ⇌ OCCC=CSCCCBr | addition of hydrogen bromide to the C=C bond | -16.3 | -5.2 |
| C=CCSC=CCCO + Cl (hydrogen chloride) ⇌ CC(Cl)CSC=CCCO | addition of hydrogen chloride to the C=C bond | -15.6 | -5.1 |
| C=CCSC=CCCO + BrBr (bromine) ⇌ OCCC=CSCC(Br)CBr | addition of bromine to the C=C bond | -29.0 | -16.5 |
| C=CCSC=CCCO + ClCl (chlorine) ⇌ C=CC(Cl)SC=CCCO + Cl (hydrogen chloride) | chlorination of a saturated carbon | -27.0 | -26.5 |
| C=CCSC=CCCO + C (methane) ⇌ C=CCSC=CC + CCO (ethanol) | exchange of groups with methane | 4.3 | 1.5 |
| C=CCSC=CCCO + [H][H] (hydrogen) ⇌ CCCSC=CCCO | hydrogenation of the C=C bond | -29.0 | -20.8 |
| C=CCSC=CCCO + Br (hydrogen bromide) ⇌ CC(Br)CSC=CCCO | addition of hydrogen bromide to the C=C bond | -18.5 | -7.6 |
| C=CCSC=CCCl + [H][H] (hydrogen) ⇌ CCCSC=CCCl | hydrogenation of the C=C bond | -29.7 | -20.9 |
| C=CCSC=CCCl + Br (hydrogen bromide) ⇌ CC(Br)CSC=CCCl | addition of hydrogen bromide to the C=C bond | -19.5 | -8.3 |
| C=CCSC=CCCl + C (methane) ⇌ C=CC (propene) + CSC=CCCl | exchange of groups with methane | 3.8 | 1.3 |
| C=CCSC=CCCl + Br (hydrogen bromide) ⇌ ClCC=CSCCCBr | addition of hydrogen bromide to the C=C bond | -17.2 | -6.0 |
| C=CCSC=CCCl + C (methane) ⇌ C=C (ethylene) + CCSC=CCCl | exchange of groups with methane | 5.2 | 4.2 |
| C=CCSC=CCCl + OO (hydrogen peroxide) ⇌ C=CCS(=O)C=CCCl + O (water) | oxidation of the sulfur atom with hydrogen peroxide | -50.0 | -48.5 |
| C=CCSC=CCCl + ClCl (chlorine) ⇌ C=CCSC=CC(Cl)Cl + Cl (hydrogen chloride) | chlorination of a saturated carbon | -26.5 | -25.9 |
| C=CCSC=CCCl + Cl (hydrogen chloride) ⇌ C=CCSCC(Cl)CCl | addition of hydrogen chloride to the C=C bond | -14.4 | -3.0 |
| C=CCSC=CCF + C=CC=C (1,3-butadiene) ⇌ FCC=CSCC1CC=CCC1 | Diels-Alder reaction with 1,3-butadiene | -39.4 | -24.2 |
| C=CCSC=CCF + BrBr (bromine) ⇌ C=CCSC(Br)C(Br)CF | addition of bromine to the C=C bond | -25.2 | -13.0 |
| C=CCSC=CCF + [H][H] (hydrogen) ⇌ CCCSC=CCF | hydrogenation of the C=C bond | -29.9 | -21.4 |
| C=CCSC=CCF + Cl (hydrogen chloride) ⇌ FCC=CSCCCCl | addition of hydrogen chloride to the C=C bond | -15.2 | -4.0 |
| C=CCSC=CCF + Cl (hydrogen chloride) ⇌ CC(Cl)CSC=CCF | addition of hydrogen chloride to the C=C bond | -17.3 | -6.4 |
| C=CCSC=CCF + ClCl (chlorine) ⇌ C=CCSC=CC(F)Cl + Cl (hydrogen chloride) | chlorination of a saturated carbon | -30.7 | -30.1 |
| C=CCSC=CCF + OO (hydrogen peroxide) ⇌ C=CCS(=O)C=CCF + O (water) | oxidation of the sulfur atom with hydrogen peroxide | -50.5 | -49.0 |
| C=CCSC=CCF + Br (hydrogen bromide) ⇌ FCC=CSCCCBr | addition of hydrogen bromide to the C=C bond | -17.2 | -6.0 |
| C=CCSC=CCO + OO (hydrogen peroxide) ⇌ C=CCS(=O)C=CCO + O (water) | oxidation of the sulfur atom with hydrogen peroxide | -50.3 | -48.9 |
| C=CCSC=CCO + O (water) ⇌ CC(O)CSC=CCO | addition of water to the C=C bond | -12.7 | 0.2 |
| C=CCSC=CCO + [H][H] (hydrogen) ⇌ C=CCSCCCO | hydrogenation of the C=C bond | -28.9 | -19.3 |
| C=CCSC=CCO + C=CC=C (1,3-butadiene) ⇌ C=CCSC1CC=CCC1CO | Diels-Alder reaction with 1,3-butadiene | -40.4 | -24.3 |
| C=CCSC=CCO + Cl (hydrogen chloride) ⇌ OCC=CSCCCCl | addition of hydrogen chloride to the C=C bond | -15.7 | -4.0 |
| C=CCSC=CCO + Br (hydrogen bromide) ⇌ OCC=CSCCCBr | addition of hydrogen bromide to the C=C bond | -16.6 | -5.3 |
| C=CCSC=CCO + BrBr (bromine) ⇌ OCC=CSCC(Br)CBr | addition of bromine to the C=C bond | -28.3 | -16.3 |
| C=CCSC=CCO + C=CC=C (1,3-butadiene) ⇌ OCC=CSCC1CC=CCC1 | Diels-Alder reaction with 1,3-butadiene | -39.9 | -24.8 |
| C=CCSC=CCOC + C (methane) ⇌ C=CCSC=C + CCOC | exchange of groups with methane | 3.9 | 1.4 |
| C=CCSC=CCOC + C (methane) ⇌ C=C (ethylene) + CCSC=CCOC | exchange of groups with methane | 5.2 | 4.2 |
| C=CCSC=CCOC + BrBr (bromine) ⇌ COCC=CSCC(Br)CBr | addition of bromine to the C=C bond | -29.3 | -16.7 |
| C=CCSC=CCOC + C=CC=C (1,3-butadiene) ⇌ C=CCSC1CC=CCC1COC | Diels-Alder reaction with 1,3-butadiene | -40.0 | -24.8 |
| C=CCSC=CCOC + O (water) ⇌ C=CCSC(O)CCOC | addition of water to the C=C bond | -12.4 | -0.8 |
| C=CCSC=CCOC + ClCl (chlorine) ⇌ C=CC(Cl)SC=CCOC + Cl (hydrogen chloride) | chlorination of a saturated carbon | -27.0 | -26.7 |
| C=CCSC=CCOC + [H][H] (hydrogen) ⇌ C=CCSCCCOC | hydrogenation of the C=C bond | -27.7 | -18.9 |
| C=CCSC=CCOC + Br (hydrogen bromide) ⇌ COCC=CSCC(C)Br | addition of hydrogen bromide to the C=C bond | -19.6 | -8.8 |
| C=CCSC=CCl + ClCl (chlorine) ⇌ C=CC(Cl)SC=CCl + Cl (hydrogen chloride) | chlorination of a saturated carbon | -26.9 | -26.1 |
| C=CCSC=CCl + C=CC=C (1,3-butadiene) ⇌ ClC=CSCC1CC=CCC1 | Diels-Alder reaction with 1,3-butadiene | -39.5 | -24.5 |
| C=CCSC=CCl + BrBr (bromine) ⇌ ClC=CSCC(Br)CBr | addition of bromine to the C=C bond | -27.1 | -15.4 |
| C=CCSC=CCl + Br (hydrogen bromide) ⇌ CC(Br)CSC=CCl | addition of hydrogen bromide to the C=C bond | -18.7 | -7.4 |
| C=CCSC=CCl + Cl (hydrogen chloride) ⇌ ClC=CSCCCCl | addition of hydrogen chloride to the C=C bond | -15.1 | -4.0 |
| C=CCSC=CCl + [H][H] (hydrogen) ⇌ C=CCSCCCl | hydrogenation of the C=C bond | -29.3 | -20.7 |
| C=CCSC=CCl + C (methane) ⇌ C=C (ethylene) + CCSC=CCl | exchange of groups with methane | 5.6 | 4.7 |
| C=CCSC=CCl + [H][H] (hydrogen) ⇌ CCCSC=CCl | hydrogenation of the C=C bond | -28.9 | -20.5 |
| C=CCSC=CF + C=CC=C (1,3-butadiene) ⇌ C=CCSC1CC=CCC1F | Diels-Alder reaction with 1,3-butadiene | -42.5 | -27.2 |
| C=CCSC=CF + Br (hydrogen bromide) ⇌ FC=CSCCCBr | addition of hydrogen bromide to the C=C bond | -16.9 | -5.9 |
| C=CCSC=CF + BrBr (bromine) ⇌ FC=CSCC(Br)CBr | addition of bromine to the C=C bond | -28.3 | -16.3 |
| C=CCSC=CF + [H][H] (hydrogen) ⇌ C=CCSCCF | hydrogenation of the C=C bond | -29.8 | -20.7 |
| C=CCSC=CF + O (water) ⇌ C=CCSC(O)CF | addition of water to the C=C bond | -9.8 | 2.4 |
| C=CCSC=CF + C (methane) ⇌ C=CC (propene) + CSC=CF | exchange of groups with methane | 4.0 | 1.7 |
| C=CCSC=CF + BrBr (bromine) ⇌ C=CCSC(Br)C(F)Br | addition of bromine to the C=C bond | -25.3 | -13.4 |
| C=CCSC=CF + ClCl (chlorine) ⇌ C=CC(Cl)SC=CF + Cl (hydrogen chloride) | chlorination of a saturated carbon | -27.0 | -26.2 |
| C=CCSC=CN + C (methane) ⇌ C=C (ethylene) + CCSC=CN | exchange of groups with methane | 5.3 | 4.5 |
| C=CCSC=CN + O (water) ⇌ C=CCSC(O)CN | addition of water to the C=C bond | -5.1 | 6.5 |
| C=CCSC=CN + C=CC=C (1,3-butadiene) ⇌ NC=CSCC1CC=CCC1 | Diels-Alder reaction with 1,3-butadiene | -39.3 | -24.3 |
| C=CCSC=CN + ClCl (chlorine) ⇌ C=CC(Cl)SC=CN + Cl (hydrogen chloride) | chlorination of a saturated carbon | -27.9 | -27.1 |
| C=CCSC=CN + Br (hydrogen bromide) ⇌ NC=CSCCCBr | addition of hydrogen bromide to the C=C bond | -16.4 | -5.8 |
| C=CCSC=CN + O (water) ⇌ NC=CSCCCO | addition of water to the C=C bond | -9.3 | 2.5 |
| C=CCSC=CN + BrBr (bromine) ⇌ C=CCSC(Br)C(N)Br | addition of bromine to the C=C bond | -23.1 | -11.3 |
| C=CCSC=CN + C (methane) ⇌ C=CC (propene) + CSC=CN | exchange of groups with methane | 3.7 | 1.5 |
| C=CCSC=CO + BrBr (bromine) ⇌ C=CCSC(Br)C(O)Br | addition of bromine to the C=C bond | -22.9 | -11.3 |
| C=CCSC=CO + O (water) ⇌ CC(O)CSC=CO | addition of water to the C=C bond | -12.2 | -0.7 |
| C=CCSC=CO + C (methane) ⇌ C=C (ethylene) + CCSC=CO | exchange of groups with methane | 5.2 | 4.3 |
| C=CCSC=CO + Cl (hydrogen chloride) ⇌ CC(Cl)CSC=CO | addition of hydrogen chloride to the C=C bond | -17.6 | -6.5 |
| C=CCSC=CO + [H][H] (hydrogen) ⇌ C=CCSCCO | hydrogenation of the C=C bond | -21.5 | -13.1 |
| C=CCSC=CO + C (methane) ⇌ C=CC (propene) + CSC=CO | exchange of groups with methane | 4.0 | 1.7 |
| C=CCSC=CO + OO (hydrogen peroxide) ⇌ C=CCS(=O)C=CO + O (water) | oxidation of the sulfur atom with hydrogen peroxide | -52.4 | -50.7 |
| C=CCSC=CO + Br (hydrogen bromide) ⇌ CC(Br)CSC=CO | addition of hydrogen bromide to the C=C bond | -19.3 | -8.3 |
| C=CCSC=CP(C)C + Br (hydrogen bromide) ⇌ C=CCSCC(Br)P(C)C | addition of hydrogen bromide to the C=C bond | -13.9 | -2.1 |
| C=CCSC=CP(C)C + O (water) ⇌ CC(O)CSC=CP(C)C | addition of water to the C=C bond | -13.8 | -2.1 |
| C=CCSC=CP(C)C + O (water) ⇌ CP(C)C=CSCCCO | addition of water to the C=C bond | -8.3 | 3.2 |
| C=CCSC=CP(C)C + Br (hydrogen bromide) ⇌ CP(C)C=CSCCCBr | addition of hydrogen bromide to the C=C bond | -17.3 | -5.8 |
| C=CCSC=CP(C)C + C (methane) ⇌ C=C (ethylene) + CCSC=CP(C)C | exchange of groups with methane | 5.3 | 4.4 |
| C=CCSC=CP(C)C + ClCl (chlorine) ⇌ C=CC(Cl)SC=CP(C)C + Cl (hydrogen chloride) | chlorination of a saturated carbon | -26.7 | -26.1 |
| C=CCSC=CP(C)C + C (methane) ⇌ C=CC (propene) + CSC=CP(C)C | exchange of groups with methane | 3.8 | 1.3 |
| C=CCSC=CP(C)C + Cl (hydrogen chloride) ⇌ C=CCSCC(Cl)P(C)C | addition of hydrogen chloride to the C=C bond | -11.8 | 0.2 |